**Proton affinity by substituent, computed (gas phase, 298.15 K, machine-learned potential, ±0.03 eV)**

substituent: molecule | product | proton affinity (eV)
cyano: CS(=O)(=O)c1cccc(S(=O)(=O)NCC#N)c1 | CS(=O)(=O)c1cccc(S(=O)(=[OH+])NCC#N)c1 | 7.999
fluoro: CS(=O)(=O)c1cccc(S(=O)(=O)NCF)c1 | CS(=O)(=O)c1cccc(S(=O)(=[OH+])NCF)c1 | 8.129
bromo: CS(=O)(=O)c1cccc(S(=O)(=O)NCBr)c1 | CS(=O)(=O)c1cccc(S(=O)(=[OH+])NCBr)c1 | 8.143
chloro: CS(=O)(=O)c1cccc(S(=O)(=O)NCCl)c1 | CS(=O)(=O)c1cccc(S(=O)(=[OH+])NCCl)c1 | 8.154
nitro: CS(=O)(=O)c1cccc(S(=O)(=O)NC[N+](=O)[O-])c1 | CS(=O)(=O)c1cccc(S(=O)(=[OH+])NC[N+](=O)[O-])c1 | 8.218
H: CNS(=O)(=O)c1cccc(S(C)(=O)=O)c1 | CNS(=O)(=[OH+])c1cccc(S(C)(=O)=O)c1 | 8.332
hydroxy: CS(=O)(=O)c1cccc(S(=O)(=O)NCO)c1 | CS(=O)(=O)c1cccc(S(=O)(=[OH+])NCO)c1 | 8.362
mercapto: CS(=O)(=O)c1cccc(S(=O)(=O)NCS)c1 | CS(=O)(=O)c1cccc(S(=O)(=[OH+])NCS)c1 | 8.370
vinyl: C=CCNS(=O)(=O)c1cccc(S(C)(=O)=O)c1 | C=CCNS(=O)(=[OH+])c1cccc(S(C)(=O)=O)c1 | 8.380
ethynyl: C#CCNS(=O)(=O)c1cccc(S(C)(=O)=O)c1 | C#CCNS(=O)(=[OH+])c1cccc(S(C)(=O)=O)c1 | 8.385
methyl: CCNS(=O)(=O)c1cccc(S(C)(=O)=O)c1 | CCNS(=O)(=[OH+])c1cccc(S(C)(=O)=O)c1 | 8.416
ethyl: CCCNS(=O)(=O)c1cccc(S(C)(=O)=O)c1 | CCCNS(=O)(=[OH+])c1cccc(S(C)(=O)=O)c1 | 8.433
cyclopropyl: CS(=O)(=O)c1cccc(S(=O)(=O)NCC2CC2)c1 | CS(=O)(=O)c1cccc(S(=O)(=[OH+])NCC2CC2)c1 | 8.492
isopropyl: CC(C)CNS(=O)(=O)c1cccc(S(C)(=O)=O)c1 | CC(C)CNS(=O)(=[OH+])c1cccc(S(C)(=O)=O)c1 | 8.523
methylthio: CSCNS(=O)(=O)c1cccc(S(C)(=O)=O)c1 | CSCNS(=O)(=[OH+])c1cccc(S(C)(=O)=O)c1 | 8.534
formyl: CS(=O)(=O)c1cccc(S(=O)(=O)NCC=O)c1 | CS(=O)(=O)c1cccc(S(=O)(=[OH+])NCC=O)c1 | 8.562
methoxy: COCNS(=O)(=O)c1cccc(S(C)(=O)=O)c1 | COCNS(=O)(=[OH+])c1cccc(S(C)(=O)=O)c1 | 8.631
carboxy: CS(=O)(=O)c1cccc(S(=O)(=O)NCC(=O)O)c1 | CS(=O)(=O)c1cccc(S(=O)(=[OH+])NCC(=O)O)c1 | 8.637
acetyl: CC(=O)CNS(=O)(=O)c1cccc(S(C)(=O)=O)c1 | CC(=O)CNS(=O)(=[OH+])c1cccc(S(C)(=O)=O)c1 | 8.685
hydroxymethyl: CS(=O)(=O)c1cccc(S(=O)(=O)NCCO)c1 | CS(=O)(=O)c1cccc(S(=O)(=[OH+])NCCO)c1 | 8.855